**Geometry (calculated, isolated molecules, Å, at the energy minimum)**

O=C(O)[C@@H]1CSCC[C@@]1(F)Br, C6H8BrFO2S

Rotational constants (GHz): 0.996, 0.570, 0.474

19
O=C(O)[C@@H]1CSCC[C@@]1(F)Br C6H8BrFO2S
O 0.704 2.862 0.052
H -0.384 1.515 1.914
S 0.833 -0.502 1.832
F -0.682 -0.051 -2.294
H 0.064 -2.329 -1.340
C -0.699 -0.386 -0.972
O 1.610 1.270 -1.235
C 0.717 1.645 -0.530
C 0.420 -1.883 0.741
C -0.539 0.883 -0.142
Br -2.506 -1.100 -0.637
C 0.326 -1.470 -0.721
H 1.527 3.295 -0.208
H -1.386 1.535 -0.362
H -1.476 0.150 1.657
H 1.222 -2.608 0.867
H -0.508 -2.344 1.078
H 1.281 -1.071 -1.061
C -0.524 0.588 1.363

O=C(O)[C@@H]1CSCC[C@]1(F)Br, C6H8BrFO2S

Rotational constants (GHz): 1.035, 0.579, 0.454

19
O=C(O)[C@@H]1CSCC[C@]1(F)Br C6H8BrFO2S
C 1.712 -0.170 0.693
H 1.118 -1.668 -1.463
H -2.137 0.507 -1.451
O 1.870 0.947 1.102
H -1.414 2.104 -1.637
C 0.400 -0.868 0.411
H 0.428 -1.837 0.915
H -2.001 1.626 0.752
F -1.904 -0.937 0.686
C -0.821 -0.119 0.934
C -1.089 1.230 0.304
H -0.640 -1.703 -1.286
H 3.546 -0.493 0.569
C 0.256 -1.115 -1.100
H -0.261 1.891 0.546
S 0.184 0.424 -2.036
C -1.266 1.115 -1.208
Br -0.721 0.059 2.872
O 2.739 -0.993 0.397